**Enthalpies of isomers of C11H12O3 (calculated, isolated molecules, 298.15 K, from a machine-learned potential, ±1 kJ/mol)**

{"isomer": "C=C(CO/C=C/c1ccco1)[C@@H]1CO1", "delta_h_relative_to_the_lowest_isomer_listed_kj_per_mol": 5.5}
{"isomer": "C=C(CO/C=C\\c1ccco1)[C@@H]1CO1", "delta_h_relative_to_the_lowest_isomer_listed_kj_per_mol": 0.0}